## Calculated conformers of C=C[C@H](S/C=C\P(C)C)C1CCC1 (gas phase, atoms numbered as in the SMILES, hydrogens last, from a machine-learned potential, ±0.1 kcal/mol)

{"conformer": "1", "shape": "C1-C2-C3-S4 -116°; C2-C3-S4-C5 64°; C3-S4-C5-C6 155°; C5-C6-P7-C8 78°; C2-C3-C10-C11 -68°", "energy_above_the_lowest_kcal_per_mol": 0.00}
{"conformer": "2", "shape": "C1-C2-C3-S4 -119°; C2-C3-S4-C5 62°; C3-S4-C5-C6 -165°; C5-C6-P7-C8 178°; C2-C3-C10-C11 -67°", "energy_above_the_lowest_kcal_per_mol": 0.33}
{"conformer": "3", "shape": "C1-C2-C3-S4 -117°; C2-C3-S4-C5 64°; C3-S4-C5-C6 172°; C5-C6-P7-C8 84°; C2-C3-C10-C11 55°", "energy_above_the_lowest_kcal_per_mol": 1.23}
{"conformer": "4", "shape": "C1-C2-C3-S4 -117°; C2-C3-S4-C5 -70°; C3-S4-C5-C6 -136°; C5-C6-P7-C8 -176°; C2-C3-C10-C11 -174°", "energy_above_the_lowest_kcal_per_mol": 1.45}